Geometry and vibrations, calculated (isolated molecules, Å, at the energy minimum):

CN[C@@]12CSCC[C@@H]1CC[C@@H](Br)C2, C10H18BrNS

31
C10H18BrNS
H -1.74 -1.09 -0.93
H 0.90 2.53 1.12
H 0.19 0.20 2.32
H 2.57 1.22 -1.04
C -0.93 -1.46 -0.31
H -0.40 1.51 -2.37
H 0.02 0.41 -3.66
H -0.61 -2.43 -0.72
N 0.64 -0.22 -1.79
H 3.09 2.20 0.35
C -0.33 0.46 -2.64
H -0.76 -2.19 1.73
H -0.90 1.56 2.16
H -1.01 1.22 -0.27
H 1.17 -1.78 1.09
H 0.90 -1.10 -2.21
H -2.18 -0.49 2.76
H -1.34 0.03 -2.61
C -1.46 -1.65 1.10
Br -3.03 -2.83 1.04
C -0.14 0.85 0.28
H -2.66 0.12 1.18
C 0.26 -0.47 -0.39
C 1.48 -1.14 0.27
C 2.38 1.45 0.01
H 1.96 -1.78 -0.47
C -0.62 0.61 1.71
C 0.95 1.95 0.20
H 0.72 2.63 -0.62
S 2.72 -0.02 0.99
C -1.83 -0.33 1.74

Frequencies (harmonic, cm-1): 56, 81, 115, 128, 158, 204, 215, 228, 251, 265, 298, 324, 339, 381, 416, 443, 465, 491, 558, 605, 692, 715, 727, 761, 790, 851, 857, 868, 888, 909, 952, 985, 995, 1028, 1038, 1087, 1100, 1121, 1124, 1136, 1142, 1165, 1172, 1191, 1210, 1235, 1249, 1258, 1285, 1301, 1314, 1332, 1340, 1347, 1359, 1367, 1386, 1395, 1402, 1459, 1467, 1472, 1482, 1490, 1497, 1503, 1507, 1511, 1533, 2994, 3015, 3031, 3035, 3036, 3039, 3044, 3072, 3074, 3083, 3084, 3086, 3096, 3104, 3116, 3126, 3137, 3518
Zero-point energy: 171.1 kcal/mol
Entropy at 298.15 K (vibrations below 60 cm^-1 counted as 60): 478.9 J/(mol K)
Rotational constants (GHz): 0.997, 0.279, 0.263

CN[C@@]12CSCC[C@@H]1CC[C@H](Br)C2, C10H18BrNS

31
C10H18BrNS
H 2.15 0.22 -1.41
C -0.17 1.61 -1.16
H -0.13 1.66 -2.25
H -0.84 0.78 2.57
H 0.42 1.49 1.59
H -1.62 -1.62 -2.99
H 0.60 2.29 -0.79
H -1.25 3.15 1.49
C 1.36 -1.44 1.50
H -0.42 -2.26 0.64
C 1.64 0.07 -0.46
N -0.21 -0.86 -1.68
H -2.56 1.98 1.52
Br 4.00 -1.27 0.40
H -0.66 -1.56 2.23
H 1.85 -2.08 -0.50
C -1.57 2.18 1.12
C -1.56 -0.85 -2.23
H 0.45 -0.79 -2.44
H 1.67 -0.64 2.18
H 1.67 -2.39 1.95
S -1.78 2.27 -0.68
C -0.64 -0.13 0.63
C 0.12 0.17 -0.68
H 1.97 0.88 0.20
C 2.05 -1.25 0.17
C -0.59 1.08 1.55
C -0.15 -1.42 1.28
H -1.69 -0.28 0.37
H -2.29 -1.09 -1.46
H -1.86 0.10 -2.68

Frequencies (harmonic, cm-1): 58, 83, 104, 131, 159, 171, 194, 228, 257, 264, 302, 340, 351, 379, 425, 430, 465, 515, 567, 620, 678, 714, 745, 768, 784, 815, 841, 854, 898, 932, 952, 989, 997, 1008, 1051, 1073, 1089, 1112, 1123, 1144, 1150, 1157, 1164, 1177, 1195, 1230, 1242, 1255, 1267, 1299, 1312, 1319, 1323, 1334, 1366, 1378, 1392, 1396, 1409, 1458, 1469, 1477, 1487, 1490, 1497, 1504, 1506, 1512, 1530, 3008, 3033, 3035, 3038, 3040, 3044, 3050, 3057, 3076, 3084, 3085, 3092, 3098, 3099, 3109, 3128, 3131, 3507
Zero-point energy: 171.0 kcal/mol
Entropy at 298.15 K (vibrations below 60 cm^-1 counted as 60): 480.7 J/(mol K)
Rotational constants (GHz): 1.019, 0.271, 0.260

CN[C@@]12NC[C@@H](Cl)C[C@@H]1CCC[C@H]2OC, C11H21ClN2O

36
C11H21ClN2O
H 2.94 -2.39 0.22
H -2.01 0.27 1.55
C 1.24 1.86 -1.13
H 2.00 1.94 2.24
C 0.09 0.86 -0.99
H -0.06 0.96 1.78
H -1.59 -3.69 -1.42
C 2.01 -1.97 0.60
H 0.77 3.17 0.53
H 1.38 -1.30 -1.20
H -2.78 -2.77 -0.48
C -0.80 -1.08 0.39
N 0.75 0.50 1.39
C -1.24 1.58 -0.75
H -1.43 -3.58 0.35
C -1.72 -3.04 -0.56
C 1.57 2.51 0.20
H -1.17 2.23 0.13
Cl 3.01 3.57 0.04
N 1.59 -0.90 -0.30
C 1.85 1.46 1.27
H 1.29 -2.78 0.70
H -2.54 0.01 -1.45
C 0.41 -0.15 0.13
H 2.13 1.35 -1.49
H -0.57 -1.69 1.27
H -2.91 -1.01 0.80
H 2.76 0.92 1.01
H 0.98 2.63 -1.86
H -0.00 0.30 -1.92
H -3.33 1.16 -0.37
H -1.44 2.24 -1.60
C -2.10 -0.31 0.63
C -2.40 0.61 -0.55
O -0.90 -1.91 -0.75
H 2.20 -1.55 1.59

Frequencies (harmonic, cm-1): 48, 68, 94, 108, 153, 170, 190, 207, 221, 249, 263, 276, 295, 314, 348, 370, 409, 415, 436, 474, 490, 530, 574, 607, 684, 728, 742, 805, 833, 845, 870, 891, 892, 916, 951, 982, 1007, 1031, 1045, 1057, 1080, 1100, 1116, 1134, 1137, 1150, 1162, 1163, 1177, 1185, 1197, 1219, 1230, 1237, 1263, 1285, 1299, 1302, 1327, 1337, 1359, 1370, 1373, 1386, 1391, 1394, 1400, 1406, 1447, 1468, 1479, 1480, 1492, 1493, 1495, 1501, 1503, 1510, 1516, 1523, 1542, 2992, 2999, 3010, 3016, 3028, 3033, 3041, 3052, 3060, 3068, 3069, 3079, 3082, 3089, 3090, 3113, 3126, 3134, 3137, 3544, 3548
Zero-point energy: 202.3 kcal/mol
Entropy at 298.15 K (vibrations below 60 cm^-1 counted as 60): 505.3 J/(mol K)
Rotational constants (GHz): 0.998, 0.358, 0.304

CN[C@@]12NC[C@@H](Cl)C[C@H]1CCC[C@@H]2OC, C11H21ClN2O

36
C11H21ClN2O
H -2.53 0.04 -1.87
H -1.10 1.19 1.50
C -1.91 0.56 -1.13
H 0.24 0.01 -2.72
H -2.59 1.11 -0.48
O 1.92 -0.69 -1.10
C 1.11 0.45 -0.82
C -1.15 -0.49 -0.32
H 3.62 0.44 -1.46
H -2.48 -0.41 1.40
H 1.69 2.06 1.46
C 0.77 1.80 1.98
C -0.97 1.55 -1.84
H 2.75 -0.09 -2.92
N -0.22 1.30 1.03
C -2.06 -1.16 0.71
Cl -2.33 -2.88 2.80
C -1.29 -2.17 1.53
H 0.38 2.70 2.44
H -0.44 -0.76 2.88
N 0.79 -0.88 1.20
C -0.08 -1.51 2.17
H -0.80 -1.28 -1.00
H -0.83 2.43 -1.21
H 3.65 -1.27 -1.95
H -1.41 1.88 -2.78
H -0.97 -3.01 0.91
C 0.38 0.90 -2.10
H 1.31 -1.55 0.65
H -2.91 -1.63 0.22
C 0.13 0.08 0.32
H 1.04 1.08 2.76
H 0.50 -2.24 2.74
H 1.02 1.58 -2.67
C 3.04 -0.38 -1.90
H 1.76 1.25 -0.46

Frequencies (harmonic, cm-1): 59, 74, 87, 116, 157, 174, 192, 194, 203, 221, 244, 276, 292, 312, 327, 382, 409, 435, 446, 475, 493, 519, 560, 604, 657, 687, 728, 767, 814, 823, 887, 894, 915, 939, 964, 981, 1019, 1044, 1069, 1082, 1111, 1123, 1127, 1131, 1146, 1150, 1158, 1170, 1185, 1187, 1198, 1215, 1224, 1236, 1249, 1277, 1287, 1306, 1323, 1341, 1345, 1373, 1377, 1380, 1386, 1392, 1396, 1404, 1460, 1475, 1484, 1486, 1489, 1493, 1496, 1501, 1503, 1508, 1512, 1520, 1532, 3002, 3012, 3016, 3023, 3024, 3026, 3028, 3031, 3057, 3065, 3071, 3074, 3084, 3087, 3094, 3107, 3115, 3124, 3137, 3545, 3565
Zero-point energy: 202.2 kcal/mol
Entropy at 298.15 K (vibrations below 60 cm^-1 counted as 60): 507.8 J/(mol K)
Rotational constants (GHz): 0.832, 0.351, 0.328